Reaction enthalpies from bond strengths (calculated, isolated molecules, 298.15 K, bond dissociation enthalpies in kJ/mol, ±3 kJ/mol)

ON=CC(Cl)N(C(=NO)C(F)(F)F)c1nc(F)ns1 + O (water) -> ON=CC(O)N(C(=NO)C(F)(F)F)c1nc(F)ns1 + Cl (hydrogen chloride): ΔH -11.4 kJ/mol
  broken: C-Cl in ON=CC(Cl)N(C(=NO)C(F)(F)F)c1nc(F)ns1 271.2, O-H in O (water) 496.4
  formed: C-O in ON=CC(O)N(C(=NO)C(F)(F)F)c1nc(F)ns1 347.9, Cl-H in Cl (hydrogen chloride) 431.1